**Reaction energies (computed, isolated molecules, 298.15 K, machine-learned potential, ±3 kJ/mol)**

| reaction | reaction enthalpy (kJ/mol) |
| --- | --- |
| CCC1CCCC(C)O1 + C → CC + CC1CCCC(C)O1 | 11 |
| CCC1CCCC(C)O1 + ClCl → CC1CCCC(CCCl)O1 + Cl | -124 |
| CCC1CCCC(C)O1 + ClCl → CC1CCCC(C(C)Cl)O1 + Cl | -130 |
| CCC1CCCC(C2CC2)O1 + ClCl → CCC1CCC(Cl)C(C2CC2)O1 + Cl | -132 |
| CCC1CCCC(C2CC2)O1 + [H][H] → CCC1CCCC(C(C)C)O1 | -157 |
| CCC1CCCC(C2CC2)O1 + [H][H] → CCCC1CCCC(CC)O1 | -148 |
| CCC1CCCC(C2CC2)O1 + C → CC + CC1CCCC(C2CC2)O1 | 12 |
| CCC1CCCC(C=O)O1 + OO → CCC1CCCC(C(=O)O)O1 + O | -369 |
| CCC1CCCC(C=O)O1 + C → CC + CC1CCCC(C=O)O1 | 11 |
| CCC1CCCC(C=O)O1 + C#N → CCC1CCCC(C(O)C#N)O1 | -70 |
| CCC1CCCC(C=O)O1 + ClCl → O=CC1CCCC(CCCl)O1 + Cl | -120 |
| CCC1CCCC(CN)O1 + ClCl → CCC1OC(CN)CCC1Cl + Cl | -119 |
| CCC1CCCC(CN)O1 + ClCl → NCC1CCCC(CCCl)O1 + Cl | -114 |
| CCC1CCCC(CN)O1 + C → CC + CC1CCCC(CN)O1 | 11 |
| CCC1CCCC(Cc2ccccc2)O1 + ClCl → CCC1CCC(Cl)C(Cc2ccccc2)O1 + Cl | -133 |
| CCC1CCCC(Cc2ccccc2)O1 + ClCl → CCC1CCCC(Cc2ccccc2Cl)O1 + Cl | -128 |
| CCC1CCCC(Cc2ccccc2)O1 + ClCl → CCC1CCCC(Cc2cccc(Cl)c2)O1 + Cl | -125 |
| CCC1CCCC(Cc2ccccc2)O1 + C → CC + CC1CCCC(Cc2ccccc2)O1 | 13 |
| CCC1CCCC(Cl)O1 + ClCl → CCC1OC(Cl)CCC1Cl + Cl | -129 |
| CCC1CCCC(Cl)O1 + ClCl → CCC1CCC(Cl)C(Cl)O1 + Cl | -126 |
| CCC1CCCC(Cl)O1 + O → CCC1CCCC(O)O1 + Cl | 4 |
| CCC1CCCC(Cl)O1 → CCC1CCC=CO1 + Cl | 62 |